Reaction enthalpies from bond strengths (calculated, isolated molecules, 298.15 K, bond dissociation enthalpies in kcal/mol, from a machine-learned potential, ±0.6 kcal/mol)

CC(C)(C)c1ncc(N)cn1 + chlorine (ClCl) → hydrogen chloride (Cl) + CC(C)(CCl)c1ncc(N)cn1: ΔH -29.8 kcal/mol
  broken: H-C in CC(C)(C)c1ncc(N)cn1 102.2, Cl-Cl in chlorine (ClCl) 57.8
  formed: H-Cl in hydrogen chloride (Cl) 103.0, C-Cl in CC(C)(CCl)c1ncc(N)cn1 86.8

CC(C)(C)c1ncc(O)cn1 + water (O) → hydrogen peroxide (OO) + CC(C)(C)c1ncccn1: ΔH 65.1 kcal/mol
  broken: O-C in CC(C)(C)c1ncc(O)cn1 110.8, O-H in water (O) 118.6
  formed: O-O in hydrogen peroxide (OO) 50.1, C-H in CC(C)(C)c1ncccn1 114.2

CC(C)(C)c1ncc(S(C)(=O)=O)cn1 + hydrogen peroxide (OO) → CC(C)(C)c1ncc(O)cn1 + CS(=O)(=O)O: ΔH -68.9 kcal/mol
  broken: C-S in CC(C)(C)c1ncc(S(C)(=O)=O)cn1 82.2, O-O in hydrogen peroxide (OO) 50.1
  formed: C-O in CC(C)(C)c1ncc(O)cn1 110.8, S-O in CS(=O)(=O)O 90.4

CC(C)(C)c1ncc(S)cn1 + hydrogen ([H][H]) → isobutane (CC(C)C) + Sc1cncnc1: ΔH -3.2 kcal/mol
  broken: C-C in CC(C)(C)c1ncc(S)cn1 99.2, H-H in hydrogen ([H][H]) 104.1
  formed: C-H in isobutane (CC(C)C) 96.8, C-H in Sc1cncnc1 109.7